**Bond strengths of CC(C)(C)c1cc2ccccc2nc1CO (computed, gas phase, 298.15 K, from a machine-learned potential, ±0.6 kcal/mol)**

bond  radicals formed                                        bond dissociation enthalpy (kcal/mol)
C-C   methyl radical ([CH3]) + C[C](C)c1cc2ccccc2nc1CO       74.8
C-C   tert-butyl radical (C[C](C)C) + OCc1[c]cc2ccccc2n1     94.8
C-C   CC(C)(C)c1[c]nc2ccccc2c1 + [CH2]O                      90.4
C-O   [CH2]c1nc2ccccc2cc1C(C)(C)C + hydroxyl radical ([OH])  85.0
C-H   [CH2]C(C)(C)c1cc2ccccc2nc1CO + hydrogen atom ([H])     100.2
C-H   CC(C)(C)c1[c]c2ccccc2nc1CO + hydrogen atom ([H])       110.2
C-H   CC(C)(C)c1cc2[c]cccc2nc1CO + hydrogen atom ([H])       113.0
C-H   CC(C)(C)c1cc2c[c]ccc2nc1CO + hydrogen atom ([H])       113.1
C-H   CC(C)(C)c1cc2cc[c]cc2nc1CO + hydrogen atom ([H])       112.9
C-H   CC(C)(C)c1cc2ccc[c]c2nc1CO + hydrogen atom ([H])       114.8
C-H   CC(C)(C)c1cc2ccccc2nc1[CH]O + hydrogen atom ([H])      77.7
O-H   CC(C)(C)c1cc2ccccc2nc1C[O] + hydrogen atom ([H])       109.0